## Computed enthalpies of isomers (isolated molecules, 298.15 K)

### C16H31N3O2S (±1.3 kJ/mol)

isomer: enthalpy above the lowest of these (kJ/mol)
- COC(=O)[C@@H]1SCN[C@@H](C(C)(C)C)[C@H]1NCNC1CCCC1: 0
- COC(=O)[C@@H]1SCN[C@H](C(C)(C)C)[C@@H]1NCNC1CCCC1: 3
- COC(=O)[C@@H]1SCN[C@@H](C(C)(C)C)[C@@H]1NCNC1CCCC1: 14

### C7H8N4OS2 (±3 kJ/mol)

- Cc1csc([C@@](O)(S)c2cn[nH]n2)n1: 0
- NNc1nnoc1C#C[C@@H]1CCSS1: 346

### C12H14NO4P (±3 kJ/mol)

- CP(C)[C@@H]1C(=O)OC[C@H]1c1ccc([N+](=O)[O-])cc1: 0
- CP(C)CC(=O)/C=C(\O)c1ccc([N+](=O)[O-])cc1: 22
- CP(C)COC(=O)/C=C/c1ccc([N+](=O)[O-])cc1: 56
- CP(C)/C=C/C(=O)OCc1ccc([N+](=O)[O-])cc1: 62

### C4H8N3P (±1.5 kJ/mol)

- CP(C)n1cncn1: 0
- CP(C)c1ncn[nH]1: 20
- CP(C)c1nnc[nH]1: 44
- CP(C)c1cn[nH]n1: 83
- CP(C)c1cnn[nH]1: 94
- CP(C)/C=C/N=[N+]=[N-]: 216

### C17H23N3OSi (±4 kJ/mol)

- CC(=O)Nc1c([C@@H](C)c2cnccn2)cccc1[Si](C)(C)C: 0
- C#CN1NC[C@@H]([Si](C)(C)C)[C@@H]1NC(=O)c1ccc2c(c1)CC2: 389

### C12H20FN5O (±1.2 kJ/mol)

- CCO[C@@H]1NCC[C@@H](CN2C[C@H](F)c3c[nH]nc32)N1: 0
- CCO[C@@H]1NCC[C@H](CN2C[C@H](F)c3c[nH]nc32)N1: 11
- CCO[C@@H]1NCC[C@H](CN2C[C@@H](F)c3c[nH]nc32)N1: 13
- CCO[C@@H]1NCC[C@@H](CN2C[C@@H](F)c3c[nH]nc32)N1: 16

### C12H11N (±1 kJ/mol)

- C#CCC(=C)/C=C/c1ccncc1: 0
- C#CCC(=C)/C=C\c1ccncc1: 23

### C14H25NO2S (±3 kJ/mol)

- CCO[C@@H]1CCS[C@@H](C(=O)NC2CCCCC2)C1: 0
- CC(=O)[C@@H]1C[C@@H]2SCC[C@H](C(C)C)C[C@@H]2N1CO: 86
- O=C(C[C@@H]1CCCCC[C@@H]1CO)[C@H]1CN[C@@H](S)C1: 101
- C[C@@H]1CC[C@@H]2CS[C@]3(CO)CC[C@@H]3[C@H]2N[C@@H]1CO: 150
- CC(=O)S[C@@]1(N(C)C)CCCC[C@@H]2COC[C@]21C: 168
- CO[C@@H]1CCCC[C@@H](S)[C@@H]1/C=N/[C@@H]1CCCOC1: 196
- CC(C)[C@@]12CCCS[C@@H]1CC[C@@H](C[N+](=O)[O-])CC2: 290